## Geometry (computed, isolated molecules, Å, at the energy minimum)

### O=C(OCS)c1cc(Cl)n(C(F)(F)F)c1CCO, C9H9ClF3NO3S

27
O=C(OCS)c1cc(Cl)n(C(F)(F)F)c1CCO C9H9ClF3NO3S
O 0.492 1.122 -1.803
C 1.174 0.393 -1.109
O 2.466 0.143 -1.378
C 2.977 0.789 -2.547
S 2.503 -0.009 -4.086
C 0.738 -0.302 0.099
C 1.598 -0.935 1.045
C 0.800 -1.428 2.022
Cl 1.244 -2.300 3.413
N -0.530 -1.129 1.716
C -1.612 -1.520 2.558
F -2.762 -1.047 2.106
F -1.441 -1.061 3.791
F -1.711 -2.843 2.626
C -0.571 -0.439 0.510
C -1.803 0.030 -0.195
C -2.279 1.409 0.260
O -1.268 2.388 0.159
H 2.668 1.829 -2.555
H 4.055 0.707 -2.467
H 1.274 0.515 -4.129
H 2.669 -1.009 1.003
H -1.547 0.091 -1.251
H -2.613 -0.688 -0.099
H -3.153 1.680 -0.339
H -2.585 1.387 1.305
H -0.781 2.227 -0.657

Rotational constants (GHz): 0.558, 0.198, 0.162

### C(=N/c1ccnnc1)/[C@@]12CCCC[C@@H]1CC[C@H]1CCNCC[C@@H]12, C19H28N4

51
C(=N/c1ccnnc1)/[C@@]12CCCC[C@@H]1CC[C@H]1CCNCC[C@@H]12 C19H28N4
C -1.015 -1.157 1.366
N -1.682 -0.419 2.160
C -2.007 0.921 1.976
C -3.258 1.333 1.551
C -3.488 2.702 1.495
N -2.600 3.633 1.842
N -1.414 3.235 2.303
C -1.131 1.941 2.379
C -0.370 -0.881 0.008
C -0.011 -2.259 -0.580
C -1.251 -3.100 -0.882
C -2.215 -2.371 -1.809
C -2.582 -1.006 -1.234
C -1.349 -0.148 -0.939
C -0.658 0.303 -2.224
C 0.553 1.171 -1.927
C 1.564 0.442 -1.048
C 2.798 1.321 -0.831
C 4.014 0.580 -0.272
N 4.102 0.428 1.179
C 2.838 0.327 1.899
C 1.866 -0.658 1.253
C 0.896 -0.003 0.259
H -0.859 -2.168 1.742
H -4.018 0.622 1.260
H -4.437 3.089 1.151
H -0.158 1.698 2.785
H 0.565 -2.129 -1.497
H 0.636 -2.792 0.120
H -1.771 -3.339 0.051
H -0.948 -4.053 -1.318
H -3.117 -2.966 -1.957
H -1.757 -2.251 -2.794
H -3.150 -1.158 -0.311
H -3.237 -0.466 -1.921
H -1.677 0.764 -0.437
H -1.381 0.853 -2.830
H -0.344 -0.557 -2.820
H 0.233 2.085 -1.414
H 1.033 1.482 -2.856
H 1.906 -0.450 -1.587
H 2.547 2.181 -0.202
H 3.077 1.728 -1.807
H 4.926 1.086 -0.587
H 4.045 -0.412 -0.734
H 4.635 1.194 1.564
H 3.074 -0.007 2.910
H 2.327 1.296 1.999
H 1.288 -1.118 2.056
H 2.432 -1.463 0.780
H 0.528 0.915 0.732

Rotational constants (GHz): 0.319, 0.246, 0.182

### C(=N/c1ccnnc1)/[C@@]12CCCC[C@H]1CC[C@H]1CCNCC[C@H]12, C19H28N4

51
C(=N/c1ccnnc1)/[C@@]12CCCC[C@H]1CC[C@H]1CCNCC[C@H]12 C19H28N4
C -0.113 -0.671 1.070
N -1.047 -1.527 1.202
C -2.363 -1.513 0.754
C -2.782 -1.909 -0.503
C -4.155 -1.958 -0.730
N -5.085 -1.670 0.174
N -4.684 -1.344 1.407
C -3.393 -1.286 1.687
C 0.005 0.669 0.364
C -1.351 1.341 0.093
C -2.087 1.782 1.357
C -1.224 2.649 2.264
C 0.093 1.948 2.566
C 0.826 1.628 1.268
C 2.266 1.179 1.479
C 2.978 1.117 0.139
C 2.289 0.190 -0.864
C 2.627 -1.297 -0.665
C 2.866 -2.006 -2.002
N 1.717 -2.183 -2.876
C 0.894 -1.008 -3.130
C 0.081 -0.490 -1.932
C 0.783 0.494 -0.989
H 0.806 -0.980 1.562
H -2.088 -2.175 -1.284
H -4.539 -2.243 -1.701
H -3.148 -1.049 2.714
H -1.148 2.225 -0.521
H -1.996 0.695 -0.501
H -2.406 0.908 1.924
H -2.999 2.310 1.073
H -1.010 3.603 1.772
H -1.763 2.879 3.184
H 0.729 2.577 3.192
H -0.093 1.027 3.130
H 0.880 2.568 0.700
H 2.764 1.898 2.133
H 2.318 0.217 1.994
H 4.019 0.809 0.258
H 2.995 2.129 -0.277
H 2.713 0.454 -1.837
H 3.545 -1.379 -0.075
H 1.853 -1.829 -0.108
H 3.284 -2.997 -1.823
H 3.624 -1.441 -2.553
H 1.129 -2.923 -2.514
H 0.194 -1.282 -3.920
H 1.531 -0.223 -3.545
H -0.219 -1.373 -1.364
H -0.840 -0.034 -2.299
H 0.724 1.490 -1.445

Rotational constants (GHz): 0.369, 0.226, 0.161

### C(=N\c1ccnnc1)/[C@@]12CCCC[C@@H]1CC[C@@H]1CCNCC[C@H]12, C19H28N4

51
C(=N\c1ccnnc1)/[C@@]12CCCC[C@@H]1CC[C@@H]1CCNCC[C@H]12 C19H28N4
C 0.496 0.385 0.916
N 1.667 0.422 1.415
C 2.126 1.640 1.938
C 2.095 2.849 1.272
C 2.624 3.951 1.943
N 3.145 3.907 3.164
N 3.186 2.734 3.803
C 2.710 1.648 3.212
C -0.115 -0.854 0.320
C 0.716 -2.103 0.657
C 0.651 -2.536 2.116
C -0.795 -2.738 2.547
C -1.572 -1.446 2.341
C -1.557 -0.956 0.892
C -2.425 -1.779 -0.053
C -2.641 -1.010 -1.365
C -1.482 -0.054 -1.690
C -1.524 0.339 -3.167
C -0.889 1.694 -3.485
N 0.555 1.810 -3.379
C 1.121 1.382 -2.108
C 1.111 -0.129 -1.843
C -0.175 -0.722 -1.247
H -0.141 1.279 0.926
H 1.704 2.941 0.270
H 2.634 4.928 1.479
H 2.787 0.729 3.777
H 0.341 -2.925 0.040
H 1.751 -1.929 0.362
H 1.224 -3.455 2.243
H 1.118 -1.778 2.748
H -0.846 -3.040 3.594
H -1.246 -3.545 1.962
H -1.129 -0.675 2.981
H -2.610 -1.559 2.662
H -1.981 0.055 0.900
H -3.384 -2.001 0.419
H -1.950 -2.742 -0.250
H -2.752 -1.713 -2.194
H -3.568 -0.435 -1.317
H -1.620 0.867 -1.112
H -2.574 0.394 -3.472
H -1.068 -0.448 -3.778
H -1.330 2.441 -2.817
H -1.160 1.988 -4.500
H 0.996 1.294 -4.130
H 2.155 1.732 -2.077
H 0.585 1.919 -1.322
H 1.324 -0.621 -2.796
H 1.947 -0.379 -1.188
H -0.235 -1.754 -1.608

Rotational constants (GHz): 0.333, 0.208, 0.144